Calculated reaction enthalpies from bond strengths (isolated molecules, 298.15 K, bond dissociation enthalpies in kcal/mol, ±0.5 kcal/mol):

C=CCC(=O)C=CCO + Cl -> OCC=CCl + C=CCC=O; broken C-C in C=CCC(=O)C=CCO 95.8, Cl-H in Cl 103.0; formed C-Cl in OCC=CCl 94.9, C-H in C=CCC=O 88.8; ΔH 198.8 - 183.7 = 15.1 kcal/mol